**Bond lengths and angles of O=[N+]([O-])c1ccc([C@H]2C=C[C@@H](CCl)C=C2)cc1 (computed, isolated molecules, atoms numbered as in the SMILES, hydrogens last)**

| bond | length (Å) |
| --- | --- |
| O1=N2 | 1.223 |
| N2-O3 | 1.222 |
| N2-C4 | 1.468 |
| C4:C5 | 1.388 |
| C5:C6 | 1.386 |
| C6:C7 | 1.397 |
| C7-C8 | 1.518 |
| C8-C9 | 1.503 |
| C9=C10 | 1.332 |
| C10-C11 | 1.498 |
| C11-C12 | 1.526 |
| C12-Cl13 | 1.786 |
| C11-C14 | 1.498 |
| C14=C15 | 1.332 |
| C7:C16 | 1.393 |
| C16:C17 | 1.390 |
| C17:C4 | 1.384 |
| C15-C8 | 1.503 |

| angle | value (degrees) |
| --- | --- |
| O1-N2-O3 | 124.7 |
| O1-N2-C4 | 117.7 |
| O3-N2-C4 | 117.6 |
| N2-C4-C5 | 118.9 |
| N2-C4-C17 | 118.8 |
| C5-C4-C17 | 122.3 |
| C4-C5-C6 | 118.5 |
| C5-C6-C7 | 120.7 |
| C6-C7-C8 | 119.7 |
| C6-C7-C16 | 119.3 |
| C8-C7-C16 | 121.0 |
| C7-C8-C9 | 110.5 |
| C7-C8-C15 | 110.5 |
| C9-C8-C15 | 111.9 |